# Computed effects of one substituent (isolated molecules, 298.15 K, machine-learned potential, ±0.02 eV)

## Bond dissociation enthalpy

substituent	molecule	product	bond dissociation enthalpy (eV)
propynyl	CC#CCC(=O)SCN	[CH2]C#CC + NCS[C]=O	3.004
4-methoxyphenyl	COc1ccc(CC(=O)SCN)cc1	[CH2]c1ccc(OC)cc1 + NCS[C]=O	3.062
4-pyridyl	NCSC(=O)Cc1ccncc1	NCS[C]=O + [CH2]c1ccncc1	3.089
carboxy	NCSC(=O)CC(=O)O	NCS[C]=O + [CH2]C(=O)O	3.312
bromo	NCSC(=O)CBr	NCS[C]=O + [CH2]Br	3.432
ethyl	CCCC(=O)SCN	[CH2]CC + NCS[C]=O	3.613

## Proton affinity

substituent	molecule	product	proton affinity (eV)
nitro	O=[N+]([O-])c1ccnc(CCl)n1	O=[N+]([O-])c1cc[nH+]c(CCl)n1	8.836
H	ClCc1ncccn1	ClCc1nccc[nH+]1	9.363
ethynyl	C#Cc1ccnc(CCl)n1	C#Cc1cc[nH+]c(CCl)n1	9.421
allyl	C=CCc1ccnc(CCl)n1	C=CCc1cc[nH+]c(CCl)n1	9.580
aminomethyl	NCc1ccnc(CCl)n1	NCc1cc[nH+]c(CCl)n1	9.668
4-methoxyphenyl	COc1ccc(-c2ccnc(CCl)n2)cc1	COc1ccc(-c2cc[nH+]c(CCl)n2)cc1	9.912
dimethylamino	CN(C)c1ccnc(CCl)n1	CN(C)c1cc[nH+]c(CCl)n1	10.200